Geometry and vibrations, calculated (gas phase, Å, at the energy minimum)

**C#CCC(=O)/C=C\CCc1ccccc1, C14H14O**

29
C#CCC(=O)/C=C\CCc1ccccc1 C14H14O
C 0.83 -1.24 0.75
C -0.60 -2.52 -0.73
H 1.61 1.33 1.44
O -0.21 2.43 0.53
C 2.35 0.78 0.88
H -1.28 0.32 -1.43
H -4.59 2.27 0.34
C -1.57 -1.25 1.07
C -1.37 1.41 -1.31
C -3.67 2.02 -0.14
H -0.20 -0.15 2.29
H 2.35 -0.91 2.21
C 2.23 1.07 -0.58
H 3.09 0.79 -1.19
C -1.72 -2.10 -0.02
C -2.63 1.74 -0.67
C 2.19 -0.73 1.15
H -1.32 1.83 -2.32
H -2.44 -0.91 1.61
H 2.96 -1.29 0.61
H 1.15 1.58 -2.29
C -0.14 1.86 -0.54
H 1.54 -2.40 -0.90
C 1.15 1.53 -1.21
C -0.31 -0.83 1.45
C 0.67 -2.08 -0.34
H -0.71 -3.18 -1.58
H -2.71 -2.44 -0.32
H 3.34 1.09 1.23

Frequencies (harmonic, cm-1): 32, 44, 56, 66, 96, 108, 136, 190, 231, 277, 315, 323, 351, 390, 410, 421, 489, 501, 560, 590, 628, 649, 652, 710, 726, 737, 761, 783, 851, 860, 896, 919, 942, 964, 972, 987, 1003, 1004, 1018, 1021, 1050, 1054, 1094, 1109, 1171, 1180, 1201, 1221, 1232, 1237, 1274, 1326, 1344, 1348, 1364, 1373, 1442, 1447, 1485, 1493, 1505, 1533, 1631, 1652, 1683, 1764, 2186, 3028, 3038, 3058, 3070, 3084, 3130, 3146, 3166, 3169, 3174, 3186, 3197, 3208, 3465
Zero-point energy: 623 kJ/mol
Entropy at 298.15 K (vibrations below 60 cm^-1 counted as 60): 502.5 J/(mol K)
Rotational constants (GHz): 0.748, 0.607, 0.418

**C#CCC(=O)/C=C\CN, C7H9NO**

18
C#CCC(=O)/C=C\CN C7H9NO
C 0.43 0.02 -1.34
H 2.55 -1.48 -2.12
C -0.56 0.25 -0.48
C -1.58 0.80 1.80
H 2.15 -0.20 -0.10
H -2.21 1.62 1.45
H -3.50 -2.39 1.78
N 2.64 -0.47 -2.19
O 0.72 1.13 1.31
C -2.96 -1.48 1.79
H -1.24 1.05 2.81
C -2.35 -0.44 1.80
C -0.35 0.74 0.90
H 3.63 -0.28 -2.09
H 0.17 -0.32 -2.34
H -1.59 0.07 -0.78
H 2.15 1.23 -1.09
C 1.90 0.17 -1.10

Frequencies (harmonic, cm-1): 20, 44, 96, 124, 168, 228, 293, 318, 332, 349, 467, 492, 613, 646, 658, 695, 767, 835, 858, 938, 947, 982, 1013, 1059, 1104, 1154, 1173, 1238, 1241, 1304, 1319, 1391, 1454, 1461, 1478, 1666, 1668, 1744, 2178, 3030, 3041, 3071, 3121, 3156, 3188, 3464, 3506, 3592
Zero-point energy: 381 kJ/mol
Entropy at 298.15 K (vibrations below 60 cm^-1 counted as 60): 415.4 J/(mol K)
Rotational constants (GHz): 3.477, 0.776, 0.682

**C#CCC(=O)/C=C\CS(C)(=O)=O, C8H10O3S**

22
C#CCC(=O)/C=C\CS(C)(=O)=O C8H10O3S
C 0.23 0.08 -2.08
C -1.84 -0.52 3.67
C -1.19 -0.25 -0.01
C 2.44 -0.44 -0.45
S 1.83 -0.72 -2.08
H 3.42 -0.91 -0.43
H -0.06 0.01 -3.13
H -1.90 -1.30 4.40
C -0.74 -0.64 -1.21
O 0.16 1.68 0.38
H -1.28 2.33 2.28
H -1.92 -0.87 0.50
O 2.66 0.00 -3.00
H 0.39 1.12 -1.80
O 1.61 -2.12 -2.25
C -1.79 0.37 2.86
H -1.11 -1.58 -1.61
C -0.80 1.00 0.69
H 2.52 0.63 -0.27
H 1.78 -0.92 0.27
C -1.69 1.42 1.85
H -2.69 1.64 1.46

Frequencies (harmonic, cm-1): 19, 41, 66, 77, 124, 152, 187, 205, 252, 307, 318, 326, 340, 406, 446, 449, 478, 517, 614, 655, 666, 679, 730, 770, 817, 850, 924, 953, 974, 980, 990, 1020, 1051, 1144, 1170, 1201, 1242, 1269, 1276, 1307, 1355, 1378, 1437, 1454, 1459, 1463, 1464, 1672, 1749, 2180, 3044, 3065, 3073, 3123, 3164, 3170, 3178, 3186, 3194, 3461
Zero-point energy: 438 kJ/mol
Entropy at 298.15 K (vibrations below 60 cm^-1 counted as 60): 478.8 J/(mol K)
Rotational constants (GHz): 1.874, 0.390, 0.380

**C#CCC(=O)/C=C/C[N+](=O)[O-], C7H7NO3**

18
C#CCC(=O)/C=C/C[N+](=O)[O-] C7H7NO3
H 3.00 0.72 1.34
H -0.45 0.77 -0.06
C 0.54 -1.07 -0.31
C 1.80 -0.74 0.39
H -1.68 -1.59 -1.63
C -1.73 -0.61 -1.17
O -2.34 -0.10 -3.36
O 2.69 -1.56 0.46
H -0.35 1.18 3.87
C 1.97 0.65 1.01
H -2.59 -0.55 -0.51
H 0.51 -2.08 -0.72
O -1.98 1.55 -1.99
N -2.04 0.36 -2.27
H 1.80 1.40 0.24
C -0.48 -0.23 -0.46
C 1.06 0.87 2.13
C 0.30 1.03 3.05

Frequencies (harmonic, cm-1): 18, 34, 59, 82, 116, 146, 190, 295, 311, 330, 402, 458, 518, 540, 636, 651, 655, 662, 725, 833, 866, 933, 958, 975, 988, 1011, 1129, 1187, 1216, 1284, 1308, 1317, 1327, 1355, 1406, 1471, 1479, 1620, 1700, 1748, 2180, 3052, 3082, 3122, 3174, 3178, 3203, 3462
Zero-point energy: 343 kJ/mol
Entropy at 298.15 K (vibrations below 60 cm^-1 counted as 60): 448.5 J/(mol K)
Rotational constants (GHz): 1.846, 0.541, 0.459